Reaction enthalpies from bond strengths, computed (isolated molecules, 298.15 K, bond dissociation enthalpies in kcal/mol, ±0.5 kcal/mol):

N#Cc1ncc(O)cn1 + CCl -> CC#N + Oc1cnc(Cl)nc1
Broken: C-C in N#Cc1ncc(O)cn1 126.6, C-Cl in CCl 83.6
Formed: C-C in CC#N 122.3, C-Cl in Oc1cnc(Cl)nc1 93.8
ΔH = 210.2 - 216.1 = -5.9 kcal/mol

NCc1cnc(F)nc1 + F -> NCF + Fc1ncccn1
Broken: C-C in NCc1cnc(F)nc1 98.8, F-H in F 136.3
Formed: C-F in NCF 113.6, C-H in Fc1ncccn1 116.1
ΔH = 235.1 - 229.7 = 5.4 kcal/mol